Electron affinities of radicals, calculated (isolated molecules, 298.15 K, machine-learned potential, ±0.4 kcal/mol)

radical,anion,electron affinity (kcal/mol)
[S]CCCCCBr,[S-]CCCCCBr,51.4
[S]CCCCCCl,[S-]CCCCCCl,51.7
OCCCCCC[S],OCCCCCC[S-],56.0